Vibrations (calculated, gas phase, harmonic):

Sc1cccnc1Cc1ccccc1, C12H11NS

Harmonic vibrations (cm^-1): 26, 53, 62, 135, 182, 236, 251, 284, 300, 379, 411, 438, 450, 468, 505, 584, 623, 632, 692, 711, 747, 766, 806, 837, 863, 870, 914, 945, 952, 964, 991, 996, 1008, 1018, 1051, 1065, 1098, 1101, 1151, 1173, 1189, 1202, 1220, 1237, 1262, 1292, 1325, 1346, 1372, 1459, 1469, 1481, 1488, 1532, 1605, 1619, 1631, 1652, 2681, 3047, 3102, 3168, 3177, 3179, 3187, 3191, 3196, 3207, 3212
Zero-point energy: 517 kJ/mol
Entropy at 298.15 K (vibrations below 60 cm^-1 counted as 60): 453.4 J/(mol K)
Rotational constants (GHz): 1.141, 0.421, 0.361

O=C(O)NC(=O)c1ccon1, C5H4N2O4

Harmonic vibrations (cm^-1): 59, 82, 122, 132, 227, 297, 333, 444, 535, 607, 630, 649, 686, 770, 785, 810, 837, 882, 899, 924, 952, 985, 1019, 1061, 1145, 1186, 1260, 1319, 1460, 1468, 1489, 1563, 1588, 1740, 1875, 3281, 3304, 3425, 3596
Zero-point energy: 266 kJ/mol
Entropy at 298.15 K (vibrations below 60 cm^-1 counted as 60): 396.8 J/(mol K)
Rotational constants (GHz): 3.204, 0.614, 0.515

CC(=O)NC[Si@](C)(CC#N)COC(=O)c1nnon1, C9H13N5O4Si

Harmonic vibrations (cm^-1): 24, 28, 32, 44, 63, 77, 91, 93, 118, 136, 147, 164, 175, 186, 208, 218, 228, 246, 255, 308, 346, 359, 373, 447, 478, 482, 498, 504, 606, 630, 643, 655, 667, 675, 680, 689, 691, 723, 745, 796, 800, 828, 848, 884, 953, 959, 961, 1008, 1030, 1046, 1068, 1096, 1136, 1178, 1187, 1238, 1254, 1264, 1293, 1301, 1312, 1323, 1354, 1411, 1445, 1454, 1463, 1470, 1471, 1477, 1481, 1494, 1582, 1605, 1690, 1797, 2280, 3020, 3027, 3046, 3058, 3064, 3073, 3101, 3102, 3112, 3129, 3141, 3154, 3650
Zero-point energy: 614 kJ/mol
Entropy at 298.15 K (vibrations below 60 cm^-1 counted as 60): 624.4 J/(mol K)
Rotational constants (GHz): 0.609, 0.250, 0.220

CN(C)[C@@H]1C[C@H]([C@](O)(Cl)Br)C1, C7H13BrClNO

Harmonic vibrations (cm^-1): 47, 56, 70, 140, 179, 199, 233, 247, 263, 287, 294, 332, 346, 388, 397, 445, 484, 487, 587, 685, 765, 811, 831, 921, 960, 965, 1029, 1058, 1065, 1077, 1098, 1127, 1138, 1164, 1209, 1227, 1242, 1251, 1267, 1269, 1312, 1323, 1348, 1387, 1417, 1441, 1470, 1475, 1493, 1502, 1505, 1507, 1519, 2918, 2936, 2941, 3077, 3079, 3080, 3080, 3111, 3125, 3127, 3147, 3150, 3810
Zero-point energy: 520 kJ/mol
Entropy at 298.15 K (vibrations below 60 cm^-1 counted as 60): 470.2 J/(mol K)
Rotational constants (GHz): 1.311, 0.343, 0.294

CN(C)[C@@H]1C[C@@H]([C@](O)(Cl)Br)C1, C7H13BrClNO

Harmonic vibrations (cm^-1): 55, 62, 88, 148, 174, 192, 223, 253, 261, 270, 300, 328, 358, 391, 403, 446, 478, 485, 611, 694, 759, 834, 848, 900, 956, 966, 1027, 1032, 1056, 1070, 1106, 1114, 1128, 1160, 1205, 1218, 1252, 1252, 1265, 1277, 1312, 1320, 1339, 1384, 1413, 1441, 1465, 1469, 1490, 1492, 1502, 1506, 1519, 2939, 2943, 2960, 3076, 3078, 3079, 3080, 3124, 3125, 3127, 3142, 3144, 3804
Zero-point energy: 520 kJ/mol
Entropy at 298.15 K (vibrations below 60 cm^-1 counted as 60): 468.0 J/(mol K)
Rotational constants (GHz): 1.326, 0.355, 0.303

N#CC1=C[C@H](c2ccco2)C1, C9H7NO

Harmonic vibrations (cm^-1): 48, 54, 126, 174, 190, 302, 370, 382, 516, 542, 609, 614, 680, 694, 751, 820, 870, 879, 888, 901, 947, 953, 982, 1006, 1033, 1100, 1115, 1182, 1187, 1204, 1216, 1228, 1275, 1287, 1336, 1423, 1478, 1551, 1635, 1650, 2272, 3077, 3086, 3141, 3222, 3259, 3270, 3293
Zero-point energy: 358 kJ/mol
Entropy at 298.15 K (vibrations below 60 cm^-1 counted as 60): 400.1 J/(mol K)
Rotational constants (GHz): 3.766, 0.569, 0.533